## Bond dissociation enthalpy by substituent (calculated, isolated molecules, 298.15 K, ±0.5 kcal/mol)

| substituent | molecule | product | bond dissociation enthalpy (kcal/mol) |
| --- | --- | --- | --- |
| hydroxymethyl | O=C(OCCO)OCOc1ccccc1 | O=C(O[CH]Oc1ccccc1)OCCO + [H] | 98.6 |
| ethyl | CCCOC(=O)OCOc1ccccc1 | CCCOC(=O)O[CH]Oc1ccccc1 + [H] | 99.3 |
| H | COC(=O)OCOc1ccccc1 | COC(=O)O[CH]Oc1ccccc1 + [H] | 99.9 |
| methylthio | CSCOC(=O)OCOc1ccccc1 | CSCOC(=O)O[CH]Oc1ccccc1 + [H] | 99.9 |
| bromo | O=C(OCBr)OCOc1ccccc1 | O=C(O[CH]Oc1ccccc1)OCBr + [H] | 100.2 |
| acetyl | CC(=O)COC(=O)OCOc1ccccc1 | CC(=O)COC(=O)O[CH]Oc1ccccc1 + [H] | 100.4 |

| substituent | molecule | product | bond dissociation enthalpy (kcal/mol) |
| --- | --- | --- | --- |
| nitro | [N-]=[N+]=NCC(O)C[N+](=O)[O-] | [CH2]N=[N+]=[N-] + O=[N+]([O-])C[CH]O | 77.4 |
| acetamido | CC(=O)NCC(O)CN=[N+]=[N-] | CC(=O)NC[CH]O + [CH2]N=[N+]=[N-] | 77.4 |
| hydroxymethyl | [N-]=[N+]=NCC(O)CCO | [CH2]N=[N+]=[N-] + O[CH]CCO | 77.7 |
| carbamoyl | [N-]=[N+]=NCC(O)CC(N)=O | [CH2]N=[N+]=[N-] + NC(=O)C[CH]O | 78.2 |
| H | CC(O)CN=[N+]=[N-] | C[CH]O + [CH2]N=[N+]=[N-] | 79.6 |
| ethynyl | C#CCC(O)CN=[N+]=[N-] | C#CC[CH]O + [CH2]N=[N+]=[N-] | 79.7 |
| benzyl | [N-]=[N+]=NCC(O)CCc1ccccc1 | [CH2]N=[N+]=[N-] + O[CH]CCc1ccccc1 | 79.9 |
| methyl | CCC(O)CN=[N+]=[N-] | CC[CH]O + [CH2]N=[N+]=[N-] | 80.1 |

| substituent | molecule | product | bond dissociation enthalpy (kcal/mol) |
| --- | --- | --- | --- |
| H | CC(C)CC=O | CC(C)[CH]C=O + [H] | 90.9 |
| fluoromethyl | CC(C)CC(=O)CF | CC(C)[CH]C(=O)CF + [H] | 91.3 |
| vinyl | C=CC(=O)CC(C)C | C=CC(=O)[CH]C(C)C + [H] | 91.4 |
| 2-hydroxyethyl | CC(C)CC(=O)CCO | CC(C)[CH]C(=O)CCO + [H] | 91.9 |
| hydroxymethyl | CC(C)CC(=O)CO | CC(C)[CH]C(=O)CO + [H] | 92.0 |
| allyl | C=CCC(=O)CC(C)C | C=CCC(=O)[CH]C(C)C + [H] | 92.1 |
| carboxymethyl | CC(C)CC(=O)CC(=O)O | CC(C)[CH]C(=O)CC(=O)O + [H] | 92.3 |
| benzyl | CC(C)CC(=O)Cc1ccccc1 | CC(C)[CH]C(=O)Cc1ccccc1 + [H] | 92.5 |
| acetoxy | CC(=O)OC(=O)CC(C)C | CC(=O)OC(=O)[CH]C(C)C + [H] | 93.2 |
| hydroxy | CC(C)CC(=O)O | CC(C)[CH]C(=O)O + [H] | 94.4 |
| amino | CC(C)CC(N)=O | CC(C)[CH]C(N)=O + [H] | 94.7 |
| dimethylamino | CC(C)CC(=O)N(C)C | CC(C)[CH]C(=O)N(C)C + [H] | 94.9 |